# Computed bond strengths (gas phase, 298.15 K, machine-learned potential, ±0.5 kcal/mol)

## C=CCOC(=O)CS

bond	radicals formed	bond dissociation enthalpy (kcal/mol)
C-H	[CH]=CCOC(=O)CS + [H]	111.9
C-H	C=[C]COC(=O)CS + [H]	109.8
C-C	[CH]=C + [CH2]OC(=O)CS	99.7
C-O	C=CC[O] + O=[C]CS	99.2
S-H	C=CCOC(=O)C[S] + [H]	87.7
C-C	C=CCO[C]=O + [CH2]S	85.3
C-H	C=CCOC(=O)[CH]S + [H]	84.0
C-H	C=C[CH]OC(=O)CS + [H]	83.6
C-O	[CH2]C=C + [O]C(=O)CS	74.1
C-S	[CH2]C(=O)OCC=C + [SH]	69.1

## C=CCOC(=O)CSC

bond	radicals formed	bond dissociation enthalpy (kcal/mol)
C-H	[CH]=CCOC(=O)CSC + [H]	112.2
C-H	C=[C]COC(=O)CSC + [H]	109.0
C-C	[CH]=C + [CH2]OC(=O)CSC	100.1
C-O	C=CC[O] + CSC[C]=O	100.1
C-H	[CH2]SCC(=O)OCC=C + [H]	94.8
C-H	C=CCOC(=O)[CH]SC + [H]	86.6
C-C	C=CCO[C]=O + [CH2]SC	85.4
C-H	C=C[CH]OC(=O)CSC + [H]	84.0
C-S	C=CCOC(=O)C[S] + [CH3]	75.8
C-O	[CH2]C=C + CSCC([O])=O	71.8
C-S	[CH2]C(=O)OCC=C + C[S]	69.0

## CC#CCC(=O)OC

bond	radicals formed	bond dissociation enthalpy (kcal/mol)
C-C	[CH3] + [C]#CCC(=O)OC	126.3
C-C	[C]#CC + [CH2]C(=O)OC	118.3
C-O	CC#CC[C]=O + C[O]	99.8
C-H	[CH2]OC(=O)CC#CC + [H]	99.5
C-H	[CH2]C#CCC(=O)OC + [H]	91.3
C-O	CC#CCC([O])=O + [CH3]	87.3
C-H	CC#C[CH]C(=O)OC + [H]	84.4
C-C	[CH2]C#CC + CO[C]=O	79.9